Calculated vibrations (gas phase, harmonic)

CC(=O)[C@@H]1CCN[C@](N)(C=O)[C@H]1OC(F)(F)F, C9H13F3N2O3:

Vibrational wavenumbers, cm⁻¹: 29, 36, 50, 62, 85, 120, 134, 149, 163, 214, 226, 244, 265, 273, 306, 318, 331, 387, 399, 456, 469, 494, 518, 559, 598, 604, 632, 660, 681, 719, 790, 827, 868, 888, 896, 915, 938, 965, 980, 1012, 1034, 1069, 1078, 1100, 1135, 1143, 1171, 1192, 1198, 1217, 1229, 1272, 1280, 1307, 1312, 1330, 1343, 1379, 1387, 1396, 1400, 1409, 1426, 1472, 1482, 1493, 1505, 1514, 1672, 1777, 1782, 2976, 3019, 3039, 3055, 3066, 3087, 3098, 3109, 3111, 3166, 3487, 3519, 3563
Zero-point energy: 6.327 eV
Entropy at 298.15 K (vibrations below 60 cm^-1 counted as 60): 546.5 J/(mol K)
Rotational constants (GHz): 0.545, 0.501, 0.310

CS[C@@H](COc1ccccc1)OC(C)=O, C11H14O3S:

Vibrational wavenumbers, cm⁻¹: 27, 35, 38, 47, 66, 88, 93, 139, 172, 181, 219, 230, 238, 268, 355, 419, 449, 462, 505, 514, 591, 600, 622, 652, 702, 739, 765, 805, 831, 866, 884, 900, 964, 978, 981, 989, 998, 1014, 1035, 1045, 1071, 1079, 1093, 1108, 1151, 1171, 1196, 1253, 1265, 1287, 1290, 1331, 1359, 1360, 1371, 1411, 1429, 1473, 1480, 1487, 1489, 1492, 1509, 1536, 1638, 1654, 1804, 3025, 3055, 3066, 3078, 3119, 3141, 3149, 3157, 3182, 3184, 3192, 3205, 3212, 3220
Zero-point energy: 6.340 eV
Entropy at 298.15 K (vibrations below 60 cm^-1 counted as 60): 540.2 J/(mol K)
Rotational constants (GHz): 0.989, 0.260, 0.218

Nc1ccc([C@@H]2O[C@H]2Cc2ccccc2)cc1, C15H15NO:

Vibrational wavenumbers, cm⁻¹: 28, 37, 42, 64, 90, 144, 185, 207, 274, 293, 338, 340, 388, 404, 412, 417, 468, 500, 540, 567, 628, 629, 639, 648, 711, 733, 767, 779, 788, 830, 836, 844, 858, 882, 898, 933, 953, 971, 976, 987, 1002, 1005, 1021, 1033, 1051, 1089, 1099, 1126, 1137, 1142, 1172, 1193, 1200, 1222, 1229, 1248, 1281, 1305, 1316, 1334, 1344, 1354, 1366, 1386, 1459, 1481, 1488, 1498, 1534, 1564, 1632, 1635, 1654, 1658, 1676, 3036, 3082, 3110, 3132, 3166, 3168, 3172, 3181, 3183, 3190, 3194, 3199, 3208, 3567, 3670
Zero-point energy: 7.205 eV
Entropy at 298.15 K (vibrations below 60 cm^-1 counted as 60): 506.7 J/(mol K)
Rotational constants (GHz): 1.232, 0.205, 0.191

NC(=O)CNc1cccc(F)c1, C8H9FN2O:

Vibrational wavenumbers, cm⁻¹: 42, 54, 75, 186, 220, 246, 308, 328, 340, 439, 459, 492, 513, 521, 533, 577, 623, 673, 682, 699, 756, 781, 857, 874, 879, 948, 984, 1013, 1021, 1099, 1105, 1119, 1181, 1204, 1262, 1297, 1343, 1350, 1368, 1383, 1449, 1479, 1535, 1543, 1602, 1648, 1670, 1774, 3046, 3111, 3195, 3196, 3210, 3227, 3597, 3617, 3739
Zero-point energy: 4.493 eV
Entropy at 298.15 K (vibrations below 60 cm^-1 counted as 60): 430.0 J/(mol K)
Rotational constants (GHz): 2.385, 0.465, 0.425

C/N=C/c1cccs1, C6H7NS:

Vibrational wavenumbers, cm⁻¹: 98, 125, 146, 201, 336, 362, 419, 510, 584, 659, 720, 724, 776, 842, 877, 918, 959, 1036, 1064, 1100, 1138, 1152, 1246, 1274, 1355, 1405, 1443, 1473, 1487, 1508, 1570, 1700, 2995, 3014, 3091, 3113, 3209, 3227, 3252
Zero-point energy: 3.168 eV
Entropy at 298.15 K (vibrations below 60 cm^-1 counted as 60): 364.0 J/(mol K)
Rotational constants (GHz): 4.973, 1.048, 0.870

C=C[C@@H](C=O)CC, C6H10O:

Vibrational wavenumbers, cm⁻¹: 71, 81, 104, 191, 222, 283, 336, 367, 448, 653, 709, 769, 814, 942, 946, 957, 1017, 1024, 1044, 1104, 1162, 1199, 1269, 1291, 1322, 1332, 1386, 1416, 1421, 1458, 1494, 1508, 1514, 1685, 1778, 2924, 3009, 3038, 3052, 3089, 3113, 3123, 3140, 3148, 3239
Zero-point energy: 3.979 eV
Entropy at 298.15 K (vibrations below 60 cm^-1 counted as 60): 376.1 J/(mol K)
Rotational constants (GHz): 2.865, 2.264, 1.369